## Computed geometry (gas phase, Å, at the energy minimum)

31
C13H14N2O2
H -1.181 6.700 -4.078
H -1.007 4.645 -1.086
H -0.792 2.387 -0.112
C -0.099 5.377 -2.950
H -0.561 0.163 0.864
H -1.129 -1.429 2.164
C 0.071 -0.149 0.040
C -0.650 -3.315 3.020
N -1.358 5.935 -3.442
O 0.671 -6.528 3.750
H 0.461 6.197 -2.496
H 1.239 -1.655 -0.817
O -0.801 -5.342 4.809
C 0.093 3.083 -1.964
H 0.536 4.945 -3.731
C 0.131 -4.458 2.898
H 0.711 2.780 -2.805
C -0.512 -2.312 2.078
C 0.593 -1.391 0.015
H 0.950 0.532 -1.818
H 1.866 -3.714 0.115
C -0.375 4.339 -1.913
N -0.011 -5.523 3.894
H -1.872 5.232 -3.956
C 0.324 0.833 -0.984
H -1.348 -3.232 3.837
C -0.167 2.088 -0.948
C 1.161 -3.605 0.929
C 0.401 -2.432 1.020
C 1.035 -4.622 1.862
H 1.620 -5.526 1.802
SMILES: NC/C=C/C=C/C=C/c1ccc([N+](=O)[O-])cc1

31
C13H14N2O2
N -0.380 5.069 3.292
H 0.423 -5.949 -2.738
H 2.666 -2.413 -3.123
C 0.950 -2.241 -1.931
H 0.659 0.944 -0.649
C 0.322 2.886 2.410
H -3.299 2.158 1.270
C -1.282 1.422 1.329
H 0.084 -2.757 -1.539
C -2.000 3.566 2.216
O -1.290 5.870 3.449
C 0.020 1.695 1.767
O 0.773 5.245 3.658
N 0.560 -5.014 -2.381
C 1.796 -2.922 -2.718
H 0.794 0.954 1.629
C -2.285 2.366 1.584
C -1.637 0.165 0.660
C 1.653 -4.363 -3.093
H -2.762 4.305 2.405
C 0.359 -0.081 -0.822
H 2.050 -0.388 -2.010
C -0.896 -0.513 -0.242
H 1.444 -4.427 -4.163
H -2.610 -0.238 0.915
H 1.318 3.104 2.760
H 2.624 -4.851 -2.945
C 1.158 -0.847 -1.598
H -1.310 -1.444 -0.607
H 0.792 -5.106 -1.401
C -0.694 3.807 2.615
SMILES: NC/C=C/C=C\C=C/c1ccc([N+](=O)[O-])cc1

30
C7H12BF2N3O3SSi
H 3.611 -0.699 -0.874
N -2.020 -1.710 3.556
H -3.901 1.392 -0.343
N -1.705 -1.239 2.326
C 4.640 1.139 -0.549
N -1.042 -1.806 4.378
C -0.420 -0.965 2.217
C 3.698 0.057 -0.092
O 1.892 1.630 -0.242
H -0.992 0.016 -3.172
H -2.420 2.166 0.216
H -3.109 0.807 1.122
H -1.060 1.653 -2.518
H -3.680 -1.595 -1.518
H -2.900 -2.056 -0.001
Si -1.943 0.023 -0.899
C -2.722 -1.655 -0.998
C 2.323 0.598 0.181
S 0.385 -1.303 3.670
H 4.100 -0.427 0.795
C -1.599 0.708 -2.587
H -2.089 -2.352 -1.548
F 5.805 0.572 -0.955
F 4.932 1.955 0.495
O -0.426 -0.136 -0.204
H -2.526 0.885 -3.133
C -2.933 1.207 0.124
B 0.237 -0.386 0.907
H 4.249 1.751 -1.358
O 1.615 -0.230 1.001
SMILES: C[Si](C)(C)OB(OC(=O)CC(F)F)c1nnns1

25
C6H15N3O
O 2.262 0.922 0.748
H -1.167 2.104 0.131
C -1.663 0.328 -1.897
H 2.358 -1.020 2.130
H -2.576 0.784 -1.514
H 0.971 -2.722 2.497
H -1.818 0.093 -2.950
H -1.461 -2.272 2.515
H -0.717 0.028 1.115
C 0.799 0.622 -2.300
N 0.026 0.479 0.601
C -0.265 1.619 -0.246
H 1.019 -0.324 -1.805
H 1.662 1.272 -2.165
C 0.476 -1.913 1.956
H 0.566 2.316 -0.151
C -0.462 1.246 -1.715
H 0.671 0.423 -3.364
H 0.264 -2.260 0.941
N 1.393 -0.797 1.961
N -0.797 -1.509 2.544
C 1.286 0.262 1.063
H -0.660 -1.250 3.513
H -0.661 2.184 -2.242
H -1.506 -0.613 -1.367
SMILES: CC(C)CNC(=O)NCN

15
C6H6ClNO
C 1.730 0.703 -1.036
H 1.179 -0.800 -2.461
C -1.720 -0.766 0.940
H 2.600 1.044 -1.575
H -1.440 -1.146 1.927
C 0.245 0.821 0.847
Cl 2.308 2.555 0.842
H -0.054 1.256 1.790
C -0.485 -0.216 0.267
N -0.151 -0.778 -0.891
O -2.323 -1.782 0.188
H -2.429 0.052 1.096
C 1.364 1.276 0.177
H -1.761 -1.897 -0.591
C 0.936 -0.321 -1.522
SMILES: OCc1cc(Cl)ccn1